Calculated electron affinities of radicals (gas phase, 298.15 K, from a machine-learned potential, ±2 kJ/mol)

radical	anion	electron affinity (kJ/mol)
[CH2]C(=O)OCCCF	[CH2-]C(=O)OCCCF	184
CSC1COCCC1[O]	CSC1COCCC1[O-]	235